**Electron affinities of radicals (calculated, isolated molecules, 298.15 K, from a machine-learned potential, ±0.4 kcal/mol)**

radical,anion,electron affinity (kcal/mol)
CC([O])=C[N+](=O)[O-],CC([O-])=C[N+](=O)[O-],78.0